# Computed bond dissociation enthalpies (gas phase, 298.15 K, machine-learned potential, ±1.9 kJ/mol)

## [N-]=[N+]=NC=CB(O)O

bond: radicals formed, bond dissociation enthalpy (kJ/mol)
- C-N: [N]=[N+]=[N-] + [CH]=CB(O)O, 360.5
- C-B: [CH]=CN=[N+]=[N-] + O[B]O, 501.5
- B-O: [N-]=[N+]=NC=C[B]O + hydroxyl radical ([OH]), 622.0
- C-H: [N-]=[N+]=N[C]=CB(O)O + hydrogen atom ([H]), 456.3
- C-H: [N-]=[N+]=NC=[C]B(O)O + hydrogen atom ([H]), 460.8
- O-H: [N-]=[N+]=NC=CB([O])O + hydrogen atom ([H]), 482.2

## [N-]=[N+]=NC=CBr

- C-N: [N]=[N+]=[N-] + [CH]=CBr, 350.4
- C-Br: [CH]=CN=[N+]=[N-] + bromine atom ([Br]), 336.8
- C-H: [N-]=[N+]=N[C]=CBr + hydrogen atom ([H]), 446.8
- C-H: [N-]=[N+]=NC=[C]Br + hydrogen atom ([H]), 465.3

## [N-]=[N+]=NC=CC(F)(F)F

- C-N: [N]=[N+]=[N-] + [CH]=CC(F)(F)F, 365.5
- C-C: [CH]=CN=[N+]=[N-] + F[C](F)F, 462.1
- C-F: [N-]=[N+]=NC=C[C](F)F + fluorine atom ([F]), 474.6
- C-H: [N-]=[N+]=N[C]=CC(F)(F)F + hydrogen atom ([H]), 458.4
- C-H: [N-]=[N+]=NC=[C]C(F)(F)F + hydrogen atom ([H]), 489.0

## [N-]=[N+]=NC=CC(F)F

- C-N: [N]=[N+]=[N-] + [CH]=CC(F)F, 361.4
- C-C: [CH]=CN=[N+]=[N-] + F[CH]F, 443.9
- C-F: [N-]=[N+]=NC=C[CH]F + fluorine atom ([F]), 426.9
- C-H: [N-]=[N+]=N[C]=CC(F)F + hydrogen atom ([H]), 453.4
- C-H: [N-]=[N+]=NC=[C]C(F)F + hydrogen atom ([H]), 483.4
- C-H: [N-]=[N+]=NC=C[C](F)F + hydrogen atom ([H]), 368.8